## Reaction energies, computed (gas phase, 298.15 K, ±3 kJ/mol)

reaction: ΔH (kJ/mol)
C=CC=CCCO + Br → OCCC=CCCBr: -52
C=CC=CCCl + C=CC=C → C=CC1CC=CCC1CCl: -153
C=CC=CCc1ccccc1 + C=C → C1=CC(Cc2ccccc2)CCC1: -166